Electron affinities of radicals (calculated, isolated molecules, 298.15 K, ±1.9 kJ/mol):

radical	anion	electron affinity (kJ/mol)
CCc1cc([O])no1	CCc1cc([O-])no1	248.4